# Enthalpies of isomers, calculated (gas phase, 298.15 K)

## C10H12N2O2S (±0.2 kcal/mol)

| isomer | ΔH relative to the lowest isomer listed (kcal/mol) |
| --- | --- |
| O=C(Nc1cnsc1)[C@@]12CC[C@@H]1CCO2 | 0.0 |
| O=C(Nc1cnsc1)[C@@]12CC[C@H]1CCO2 | 29.8 |

## C4H7BrFN (±0.3 kcal/mol)

| isomer | ΔH relative to the lowest isomer listed (kcal/mol) |
| --- | --- |
| C/N=C(\Br)CCF | 0.0 |
| CN(/C=C/Br)CF | 10.9 |
| F[C@@H]1CCN(Br)C1 | 14.7 |
| FN1CC[C@@H](Br)C1 | 34.3 |

## C9H11NO2S (±0.6 kcal/mol)

| isomer | ΔH relative to the lowest isomer listed (kcal/mol) |
| --- | --- |
| O=C(NCc1ccccc1)OCS | 0.0 |
| NCCOC(=O)c1cccc(S)c1 | 6.6 |
| NCC(=O)CCC(=O)c1cccs1 | 15.9 |

## C6H7NO3 (±0.2 kcal/mol)

| isomer | ΔH relative to the lowest isomer listed (kcal/mol) |
| --- | --- |
| CC(=O)O[C@@H]1O[C@@H]1CC#N | 0.0 |
| CC(=O)O[C@@H]1O[C@H]1CC#N | 0.3 |